## Acidities of CC(=O)CCCCCS, computed (gas phase, 298.15 K, machine-learned potential, ±0.5 kcal/mol)

ion formed: atom; deprotonation enthalpy (kcal/mol)
CC(=O)CCCCC[S-]: S; 349.9
CC(=O)[CH-]CCCCS: C; 357.0
[CH2-]C(=O)CCCCCS: C; 359.7